# Calculated geometry (gas phase, Å, at the energy minimum)

26
C9H14NOP
H -0.499 -2.586 -2.179
O 3.451 -2.460 -1.048
H -2.307 0.244 2.761
H -0.330 3.596 0.194
C 1.322 0.179 1.281
C 0.177 -0.903 -1.024
H -1.456 0.393 -0.632
C 0.069 0.628 0.874
H -3.071 1.830 2.626
H -1.770 2.659 -0.249
C -0.481 0.069 -0.286
H -1.445 -1.111 -2.406
C 2.010 -0.795 0.562
N 2.056 -2.380 -1.306
H -2.877 0.820 1.182
P -0.768 1.903 1.880
H 1.974 -2.227 -2.303
H 0.139 -1.267 -3.153
H 3.555 -3.354 -0.713
C -1.230 3.119 0.579
C 1.441 -1.333 -0.584
C -2.414 1.120 2.123
C -0.440 -1.500 -2.256
H 1.769 0.597 2.173
H 2.984 -1.130 0.879
H -1.860 3.889 1.025

Structure: Cc1cc(P(C)C)ccc1NO

26
C9H11NO4S
H 2.567 0.018 0.299
C 0.552 0.696 0.052
O -3.226 3.688 -0.950
H 1.565 -0.161 1.735
H -2.231 2.493 0.860
C 0.614 1.026 -1.304
H 0.896 -2.645 2.818
H -0.746 -4.047 0.668
H -0.288 2.136 -2.924
H -0.839 -1.646 0.269
C -1.337 2.374 -1.077
O -0.054 -3.567 0.207
C 1.567 -0.239 0.649
C -0.032 -2.241 0.704
H 1.333 -1.780 -0.829
C -1.430 2.071 0.272
H -0.533 0.977 1.880
H 1.414 0.629 -1.914
O 2.366 -2.454 0.826
H 2.193 -3.370 0.590
S -0.314 -2.170 2.491
C -0.327 1.867 -1.880
C -0.478 1.228 0.829
O -2.217 3.537 -2.861
C 1.320 -1.688 0.264
N -2.336 3.268 -1.674

Structure: O=[N+]([O-])c1ccc(C[C@@H](O)[C@@H](O)S)cc1